**Reaction thermochemistry (computed, isolated molecules, 298.15 K, from a machine-learned potential, ±0.9 kcal/mol)**

| reaction | reaction enthalpy (kcal/mol) | ΔG (kcal/mol) |
| --- | --- | --- |
| CC(C)(C)CNC(=O)C(C=O)CC=O + hydrogen peroxide, OO → CC(C)(C)CNC(=O)C(CC=O)C(=O)O + water, O | -89.4 | -87.1 |
| CC(C)(C)CNC(=O)C(C=O)CC=O + chlorine, ClCl → CC(C)(C)C(Cl)NC(=O)C(C=O)CC=O + hydrogen chloride, Cl | -30.3 | -29.5 |
| CC(C)(C)CNC(=O)C(CC(C)(C)C)C(F)(F)F + water, O → CC(C)(C)CC(C(=O)O)C(F)(F)F + CC(C)(C)CN | 9.7 | 7.3 |
| CC(C)(C)CNC(=O)C(CC(C)(C)C)C(F)(F)F + methane, C → isobutane, CC(C)C + CCNC(=O)C(CC(C)(C)C)C(F)(F)F | 6.3 | 3.4 |
| CC(C)(C)CNC(=O)C(O)CCO + methane, C → CC(O)C(=O)NCC(C)(C)C + ethanol, CCO | 6.2 | 3.0 |
| CC(C)(C)CNC(=O)C(O)CCO → CC(C)(C)CNC(=O)C(O)CC=O + hydrogen, [H][H] | 17.2 | 8.4 |
| CC(C)C(CF)C(=O)NCc1ccccc1 + water, O → CC(C)C(CF)C(=O)O + aminomethylbenzene, NCc1ccccc1 | 8.4 | 5.6 |
| CC(C)C(CF)C(=O)NCc1ccccc1 + chlorine, ClCl → CC(C)C(CF)C(=O)NC(Cl)c1ccccc1 + hydrogen chloride, Cl | -29.5 | -28.6 |